Relaxed molecules: calculated positions (Å); atoms in the order of the SMILES, hydrogens last

## C=C(/C=C\c1ccccc1)CC

Bonds of each atom but hydrogen, with their lengths:
C1: C2 1.342, H13 1.082, H14 1.082
C2: C1 1.342, C3 1.471, C11 1.507
C3: C2 1.471, C4 1.344, H15 1.084
C4: C3 1.344, C5 1.474, H16 1.086
C5: C4 1.474, C6 1.398, C10 1.396
C6: C5 1.398, C7 1.389, H17 1.082
C7: C6 1.389, C8 1.392, H18 1.081
C8: C7 1.392, C9 1.391, H19 1.081
C9: C8 1.391, C10 1.389, H20 1.081
C10: C5 1.396, C9 1.389, H21 1.082
C11: C2 1.507, C12 1.527, H22 1.089, H23 1.091
C12: C11 1.527, H24 1.088, H25 1.089, H26 1.090

Double bonds: C1=C2, C3=C4
Aromatic bonds: C5:C6, C5:C10, C6:C7, C7:C8, C8:C9, C9:C10

{"atoms": ["C", "C", "C", "C", "C", "C", "C", "C", "C", "C", "C", "C", "H", "H", "H", "H", "H", "H", "H", "H", "H", "H", "H", "H", "H", "H"],
 "positions": [[-0.994, 3.112, -1.19], [-0.438, 2.004, -0.675], [-0.373, 1.886, 0.79], [-0.23, 0.804, 1.574], [-0.236, -0.62, 1.194], [0.759, -1.476, 1.676], [0.754, -2.827, 1.353], [-0.264, -3.35, 0.561], [-1.276, -2.514, 0.101], [-1.262, -1.161, 0.417], [0.199, 0.984, -1.583], [1.7, 0.841, -1.339], [-1.411, 3.881, -0.553], [-1.052, 3.265, -2.26], [-0.426, 2.837, 1.308], [-0.12, 0.989, 2.638], [1.548, -1.072, 2.297], [1.54, -3.471, 1.722], [-0.273, -4.402, 0.314], [-2.079, -2.918, -0.5], [-2.057, -0.513, 0.072], [-0.274, 0.01, -1.467], [0.026, 1.3, -2.613], [1.902, 0.493, -0.328], [2.133, 0.123, -2.034], [2.206, 1.796, -1.477]]}

## C=C[C@@H](OC(=O)Cc1ccco1)C(F)F

Bonds of each atom but hydrogen, with their lengths:
C1: C2 1.330, H16 1.081, H17 1.080
C2: C1 1.330, C3 1.498, H18 1.083
C3: C2 1.498, O4 1.425, C13 1.516, H19 1.090
O4: C3 1.425, C5 1.352
C5: O4 1.352, O6 1.198, C7 1.512
O6: C5 1.198
C7: C5 1.512, C8 1.486, H20 1.088, H21 1.088
C8: C7 1.486, C9 1.356, O12 1.364
C9: C8 1.356, C10 1.433, H22 1.075
C10: C9 1.433, C11 1.354, H23 1.075
C11: C10 1.354, O12 1.360, H24 1.074
O12: C8 1.364, C11 1.360
C13: C3 1.516, F14 1.353, F15 1.356, H25 1.089
F14: C13 1.353
F15: C13 1.356

Double bonds: C1=C2, C5=O6
Aromatic bonds: C8:C9, C8:O12, C9:C10, C10:C11, C11:O12

{"atoms": ["C", "C", "C", "O", "C", "O", "C", "C", "C", "C", "C", "O", "C", "F", "F", "H", "H", "H", "H", "H", "H", "H", "H", "H", "H"],
 "positions": [[-1.382, -1.018, -1.293], [-1.103, -2.083, -0.546], [-0.252, -2.045, 0.686], [0.272, -0.74, 0.916], [1.522, -0.51, 0.456], [2.226, -1.344, -0.039], [1.883, 0.946, 0.648], [1.023, 1.826, -0.185], [0.046, 2.722, 0.098], [-0.438, 3.201, -1.163], [0.282, 2.554, -2.11], [1.179, 1.709, -1.535], [-1.061, -2.368, 1.927], [-0.247, -2.436, 3.006], [-1.632, -3.588, 1.773], [-1.001, -0.036, -1.052], [-2.004, -1.114, -2.171], [-1.496, -3.059, -0.801], [0.564, -2.764, 0.618], [2.933, 1.061, 0.386], [1.74, 1.208, 1.694], [-0.29, 3.002, 1.08], [-1.21, 3.929, -1.337], [0.287, 2.582, -3.184], [-1.842, -1.636, 2.128]]}